Conformers of CC(C)c1cncc(NS(=O)(=O)c2nc(Br)ns2)c1Br (computed, gas phase, atoms numbered as in the SMILES, hydrogens last, machine-learned potential, ±0.4 kJ/mol):

conformer: shape | energy above the lowest (kJ/mol)
- 1: C1-C2-C4-C5 -98°; C7-C8-N9-S10 63°; C8-N9-S10-O11 166°; N9-S10-C13-N14 62° | 0.00
- 2: C1-C2-C4-C5 53°; C7-C8-N9-S10 -73°; C8-N9-S10-O11 -173°; N9-S10-C13-N14 67° | 1.28
- 3: C1-C2-C4-C5 -115°; C7-C8-N9-S10 72°; C8-N9-S10-O11 -52°; N9-S10-C13-N14 -68° | 6.46
- 4: C1-C2-C4-C5 -115°; C7-C8-N9-S10 -64°; C8-N9-S10-O11 60°; N9-S10-C13-N14 -65° | 7.92
- 5: C1-C2-C4-C5 28°; C7-C8-N9-S10 -36°; C8-N9-S10-O11 -155°; N9-S10-C13-N14 -65° | 10.81